Calculated reaction energies (gas phase, 298.15 K, from a machine-learned potential, ±3 kJ/mol)

reaction	heat of reaction (kJ/mol)
O=C1NCC1CF + methane, C ⇌ CC1CNC1=O + fluoromethane, CF	20
O=C1NCC1CF + chlorine, ClCl ⇌ O=C1NC(Cl)C1CF + hydrogen chloride, Cl	-130
O=C1NCC1CF + chlorine, ClCl ⇌ O=C1NCC1(Cl)CF + hydrogen chloride, Cl	-117
COC=C=CC1CCC1 + hydrogen bromide, Br ⇌ COC(Br)C=CC1CCC1	-128
COC=C=CC1CCC1 + hydrogen, [H][H] ⇌ CCC(C)C=C=COC	-145
COC=C=CC1CCC1 + bromine, BrBr ⇌ COC(Br)C(Br)=CC1CCC1	-169
COC=C=CC1CCC1 + 1,3-butadiene, C=CC=C ⇌ COC=C1CC=CCC1C1CCC1	-221
COC=C=CC1CCC1 + hydrogen, [H][H] ⇌ CCCCC=C=COC	-141
COC=C=CC1CCC1 + 1,3-butadiene, C=CC=C ⇌ COC1CC=CCC1=CC1CCC1	-217
COC=C=CC1CCC1 + chlorine, ClCl ⇌ COC=C=CC1(Cl)CCC1 + hydrogen chloride, Cl	-138
COC=C=CC1CCC1 + hydrogen chloride, Cl ⇌ COC(Cl)C=CC1CCC1	-119